Calculated electron affinities of radicals (isolated molecules, 298.15 K, ±0.5 kcal/mol)

{"radical": "O=C(OCBr)[C](O)O", "anion": "O=C(OCBr)[C-](O)O", "electron_affinity_kcal_per_mol": 35.7}
{"radical": "[O]C(O)C(=O)OCBr", "anion": "O=C(OCBr)C([O-])O", "electron_affinity_kcal_per_mol": 74.6}